Computed conformers (isolated molecules, atoms numbered as in the SMILES, hydrogens last, machine-learned potential, ±0.1 kcal/mol)

O=S(=O)(Nc1ccccc1)c1[nH]nc2ccccc12:

conformer  shape                                                    energy above the lowest (kcal/mol)
1          O1-S2-N4-C5 168°; S2-N4-C5-C6 -106°; O1-S2-C11-N12 151°  0.00
2          O1-S2-N4-C5 173°; S2-N4-C5-C6 72°; O1-S2-C11-N12 -10°    0.02
3          O1-S2-N4-C5 35°; S2-N4-C5-C6 -93°; O1-S2-C11-N12 -5°     2.27
4          O1-S2-N4-C5 169°; S2-N4-C5-C6 87°; O1-S2-C11-N12 -136°   2.28
5          O1-S2-N4-C5 166°; S2-N4-C5-C6 97°; O1-S2-C11-N12 19°     2.92

CC(=O)O[C@@H]1CN(C(C)(C)C)CCO1:

conformer  shape                                                                                            energy above the lowest (kcal/mol)
1          C1-C2-O4-C5 -178°; C2-O4-C5-C6 -79°; C6-N7-C8-C9 -60°; O4 on C5 axial; C8 on N7 equatorial       0.00
2          C1-C2-O4-C5 -178°; C2-O4-C5-C6 -86°; C6-N7-C8-C9 -62°; O4 on C5 equatorial; C8 on N7 equatorial  1.36
3          C1-C2-O4-C5 174°; C2-O4-C5-C6 63°; C6-N7-C8-C9 174°; O4 on C5 equatorial; C8 on N7 equatorial    4.33
4          C1-C2-O4-C5 -179°; C2-O4-C5-C6 -79°; C6-N7-C8-C9 -165°                                           5.98
5          C1-C2-O4-C5 -177°; C2-O4-C5-C6 -84°; C6-N7-C8-C9 -64°                                            6.36

CC(=O)Oc1ccc([S@@](C)=O)s1:

conformer  shape                                                   energy above the lowest (kcal/mol)
1          C1-C2-O4-C5 -180°; C2-O4-C5-C6 -17°; C7-C8-S9-C10 106°  0.00
2          C1-C2-O4-C5 179°; C2-O4-C5-C6 11°; C7-C8-S9-C10 111°    0.00
3          C1-C2-O4-C5 -180°; C2-O4-C5-C6 98°; C7-C8-S9-C10 -113°  0.12
4          C1-C2-O4-C5 179°; C2-O4-C5-C6 9°; C7-C8-S9-C10 -113°    0.39
5          C1-C2-O4-C5 178°; C2-O4-C5-C6 67°; C7-C8-S9-C10 -114°   0.43

C[C@@H]1CS[C@@H]2[C@@H](S)[C@H](Br)[C@H](CO)O[C@@H]21:

conformer  shape                                                                                                                                                        energy above the lowest (kcal/mol)
1          C5-C6-S7-H23 -174°; C8-C10-C11-O12 172°; C10-C11-O12-H28 57°; S4 on C5 axial; S7 on C6 axial; Br9 on C8 axial; C11 on C10 equatorial; C2 on C14 equatorial   0.00
2          C5-C6-S7-H23 55°; C8-C10-C11-O12 172°; C10-C11-O12-H28 58°; S4 on C5 axial; S7 on C6 axial; Br9 on C8 axial; C11 on C10 equatorial; C2 on C14 equatorial     0.31
3          C5-C6-S7-H23 -179°; C8-C10-C11-O12 58°; C10-C11-O12-H28 -168°; S4 on C5 axial; S7 on C6 axial; Br9 on C8 axial; C11 on C10 equatorial; C2 on C14 equatorial  1.00
4          C5-C6-S7-H23 56°; C8-C10-C11-O12 59°; C10-C11-O12-H28 -165°; S4 on C5 axial; S7 on C6 axial; Br9 on C8 axial; C11 on C10 equatorial; C2 on C14 equatorial    1.61
5          C5-C6-S7-H23 51°; C8-C10-C11-O12 56°; C10-C11-O12-H28 76°; S4 on C5 axial; S7 on C6 axial; Br9 on C8 axial; C11 on C10 equatorial; C2 on C14 equatorial      2.37

C[C@@H]1CS[C@@H]2[C@H](S)[C@H](Br)[C@H](CO)O[C@@H]21:

conformer  shape                                                                                                                                                            energy above the lowest (kcal/mol)
1          C5-C6-S7-H23 -69°; C8-C10-C11-O12 172°; C10-C11-O12-H28 58°; S4 on C5 axial; S7 on C6 equatorial; Br9 on C8 axial; C11 on C10 equatorial; C2 on C14 equatorial   0.00
2          C5-C6-S7-H23 -68°; C8-C10-C11-O12 58°; C10-C11-O12-H28 -163°; S4 on C5 axial; S7 on C6 equatorial; Br9 on C8 axial; C11 on C10 equatorial; C2 on C14 equatorial  1.03
3          C5-C6-S7-H23 -69°; C8-C10-C11-O12 159°; C10-C11-O12-H28 162°; S4 on C5 axial; S7 on C6 equatorial; Br9 on C8 axial; C11 on C10 equatorial; C2 on C14 equatorial  1.93

C[C@@H]1CS[C@H]2[C@@H](S)[C@H](Br)[C@H](CO)O[C@H]21:

conformer  shape                                                                                                                                                                                             energy above the lowest (kcal/mol)
1          C5-C6-S7-H23 62°; C8-C10-C11-O12 -174°; C10-C11-O12-H28 34°; S4 on C5 axial; S7 on C6 equatorial; Br9 on C8 equatorial; C11 on C10 axial; C2 on C14 equatorial; hydrogen bond O12-H···O13 2.17 Å  0.00
2          C5-C6-S7-H23 62°; C8-C10-C11-O12 -53°; C10-C11-O12-H28 167°; S4 on C5 axial; S7 on C6 equatorial; Br9 on C8 equatorial; C11 on C10 axial; C2 on C14 equatorial                                    0.81
3          C5-C6-S7-H23 62°; C8-C10-C11-O12 94°; C10-C11-O12-H28 -65°; S4 on C5 axial; S7 on C6 equatorial; Br9 on C8 equatorial; C11 on C10 axial; C2 on C14 equatorial                                     1.44
4          C5-C6-S7-H23 62°; C8-C10-C11-O12 -175°; C10-C11-O12-H28 -169°; S4 on C5 axial; S7 on C6 equatorial; Br9 on C8 equatorial; C11 on C10 axial; C2 on C14 equatorial                                  2.31
5          C5-C6-S7-H23 61°; C8-C10-C11-O12 170°; C10-C11-O12-H28 60°                                                                                                                                        2.86